Calculated electron affinities of radicals (gas phase, 298.15 K, ±3 kJ/mol):

radical: anion, electron affinity (kJ/mol)
[CH2]C(=O)NC(=C)C=CC=C: C=CC=CC(=C)NC([CH2-])=O, 179.2
Oc1cccc([N]Cc2ccccc2)c1: Oc1cccc([N-]Cc2ccccc2)c1, 187.4
O=C([CH]c1ccccc1)Nc1cccc(F)c1: O=C([CH-]c1ccccc1)Nc1cccc(F)c1, 213.1
[O]c1cccc(NCc2ccccc2)c1: [O-]c1cccc(NCc2ccccc2)c1, 214.1
[O]CCCN=C=O: O=C=NCCC[O-], 216.2
[CH2]S(=O)(=O)c1ccc2c(C(=O)O)c[nH]c2c1: [CH2-]S(=O)(=O)c1ccc2c(C(=O)O)c[nH]c2c1, 233.3
CCC([O])C(O)Cc1ccc(C)cc1: CCC([O-])C(O)Cc1ccc(C)cc1, 247.8
Fc1ccc2c(c1)[N]C=C2: Fc1ccc2cc[n-]c2c1, 248.8
C=CC=CC(=C)[N]C(C)=O: C=CC=CC(=C)[N-]C(C)=O, 255.3
CCC(O)C([O])Cc1ccc(C)cc1: CCC(O)C([O-])Cc1ccc(C)cc1, 265.3
C#CC1CCCCC1SC1=C[N]C(CCO)=C1[Si](C)(C)CF: C#CC1CCCCC1Sc1c[n-]c(CCO)c1[Si](C)(C)CF, 291.0
O=C(Cc1ccccc1)[N]c1cccc(F)c1: O=C(Cc1ccccc1)[N-]c1cccc(F)c1, 295.5
[C]#CC1CCCCC1Sc1c[nH]c(CCO)c1[Si](C)(C)CF: [C-]#CC1CCCCC1Sc1c[nH]c(CCO)c1[Si](C)(C)CF, 298.2
CCC(=CC1=C[N]C=N1)n1nc(F)nc1C(=O)c1nnns1: CCC(=Cc1c[n-]cn1)n1nc(F)nc1C(=O)c1nnns1, 344.6
CS(=O)(=O)c1ccc2c(c1)[N]C=C2C(=O)O: CS(=O)(=O)c1ccc2c(C(=O)O)c[n-]c2c1, 360.7
CS(=O)(=O)c1ccc2c(C([O])=O)c[nH]c2c1: CS(=O)(=O)c1ccc2c(C(=O)[O-])c[nH]c2c1, 371.6